## Enthalpies of homolysis of CC(=O)Nc1nc(Cl)c[nH]1 (calculated, isolated molecules, 298.15 K, some bonds left out, ±0.02 eV)

bond	radicals formed	enthalpy of homolysis (eV)
C-H	CC(=O)Nc1nc(Cl)[c][nH]1 + hydrogen atom ([H])	5.312
C-N	CC([NH])=O + Clc1c[nH][c]n1	5.272
C-Cl	CC(=O)Nc1n[c]c[nH]1 + chlorine atom ([Cl])	4.359
C-H	[CH2]C(=O)Nc1nc(Cl)c[nH]1 + hydrogen atom ([H])	4.238
C-C	methyl radical ([CH3]) + O=[C]Nc1nc(Cl)c[nH]1	3.981
N-H	CC(=O)NC1=NC(Cl)=C[N]1 + hydrogen atom ([H])	3.798
C-N	acetyl radical (C[C]=O) + [NH]c1nc(Cl)c[nH]1	3.494